# Calculated bonds broken and formed (isolated molecules, 298.15 K, bond dissociation enthalpies in kcal/mol, from a machine-learned potential, ±0.5 kcal/mol)

CC(C)c1ccnc(F)n1 + Cl → CC(C)c1nc(F)ncc1Cl + [H][H]; broken C-H in CC(C)c1ccnc(F)n1 115.8, Cl-H in Cl 103.0; formed C-Cl in CC(C)c1nc(F)ncc1Cl 97.1, H-H in [H][H] 104.1; ΔH 218.8 - 201.2 = 17.6 kcal/mol

CC(C)c1ccnc(O)n1 + OO → CO + CC(O)c1ccnc(O)n1; broken C-C in CC(C)c1ccnc(O)n1 77.8, O-O in OO 50.1; formed C-O in CO 91.8, C-O in CC(O)c1ccnc(O)n1 85.2; ΔH 127.9 - 177.0 = -49.1 kcal/mol